## Geometry and vibrations (calculated, isolated molecules, Å, at the energy minimum)

### CCCOC(=O)CN, C5H11NO2

19
C5H11NO2
H -2.48 1.89 -0.95
H -3.79 -0.15 -0.42
O 1.86 1.02 0.66
H 3.36 -1.07 1.70
C -2.80 -0.02 -0.00
C -0.60 1.20 -0.28
H 1.38 -2.04 0.75
N 3.36 -1.39 0.74
H -0.04 1.92 -0.88
H -0.66 1.58 0.74
C -1.97 0.93 -0.86
C 1.36 0.01 0.24
H -2.32 -0.99 0.06
C 2.02 -1.35 0.21
H -1.86 0.54 -1.87
H -2.91 0.37 1.01
O 0.12 -0.05 -0.27
H 3.95 -0.74 0.24
H 2.02 -1.69 -0.83

Vibrational wavenumbers, cm⁻¹: 38, 63, 80, 139, 167, 219, 226, 300, 308, 418, 483, 578, 703, 774, 885, 913, 920, 925, 956, 984, 1092, 1138, 1162, 1182, 1192, 1240, 1281, 1314, 1381, 1396, 1396, 1419, 1431, 1472, 1488, 1504, 1517, 1520, 1682, 1796, 3042, 3045, 3059, 3063, 3087, 3107, 3112, 3118, 3131, 3512, 3588
Zero-point energy: 103.7 kcal/mol
Entropy at 298.15 K (vibrations below 60 cm^-1 counted as 60): 408.1 J/(mol K)
Rotational constants (GHz): 5.180, 0.917, 0.828

### O=C(O)CNC(=S)NOC(F)(F)F, C4H5F3N2O3S

18
C4H5F3N2O3S
O -1.02 2.00 0.83
N 0.32 -0.25 0.61
H 0.56 -2.13 1.43
F -2.27 3.14 -0.62
F -3.14 2.16 1.09
O 1.61 -3.35 -0.70
H 2.04 -1.37 0.82
C 0.88 0.82 0.04
N 0.04 1.93 -0.12
O 0.06 -1.97 -1.56
S 2.42 0.92 -0.55
F -2.43 1.00 -0.58
C 0.98 -1.52 0.63
H 0.57 2.79 -0.07
H 1.45 -3.79 -1.55
H -0.67 -0.21 0.82
C 0.82 -2.27 -0.68
C -2.21 2.08 0.16

Vibrational wavenumbers, cm⁻¹: 24, 32, 46, 58, 75, 100, 196, 246, 275, 306, 331, 420, 452, 469, 498, 505, 582, 596, 620, 645, 650, 674, 679, 750, 839, 878, 902, 1000, 1047, 1162, 1183, 1214, 1245, 1257, 1303, 1316, 1329, 1385, 1433, 1449, 1501, 1588, 1838, 3081, 3139, 3566, 3633, 3770
Zero-point energy: 71.9 kcal/mol
Entropy at 298.15 K (vibrations below 60 cm^-1 counted as 60): 482.4 J/(mol K)
Rotational constants (GHz): 1.162, 0.382, 0.324

### C=Cc1cccc(C(=O)CC(N)=O)c1, C11H11NO2

25
C11H11NO2
N 1.50 -0.79 -3.28
H 2.55 2.01 3.10
C -2.75 0.81 0.93
C 1.89 1.54 2.38
C 0.56 1.56 2.57
H -2.07 2.00 2.59
H 0.16 2.07 3.44
H 2.34 1.09 1.52
C -0.66 -1.34 -1.33
H -3.78 1.09 1.05
H 0.66 -2.88 -1.90
H 2.04 -0.08 -3.73
C -1.78 1.32 1.80
H -3.10 -0.44 -0.79
C 0.72 -1.97 -1.32
C -0.43 0.98 1.66
H 0.63 -1.08 -3.69
C -0.08 0.08 0.65
H 1.07 -2.19 -0.31
C -2.38 -0.05 -0.09
H 0.96 -0.21 0.54
C -1.04 -0.42 -0.22
O 2.66 -0.53 -1.35
C 1.73 -1.02 -1.96
O -1.40 -1.55 -2.27

Vibrational wavenumbers, cm⁻¹: 35, 43, 55, 79, 126, 143, 164, 218, 271, 340, 378, 415, 421, 432, 461, 489, 524, 554, 566, 610, 648, 692, 701, 721, 799, 825, 886, 904, 937, 944, 949, 963, 1004, 1013, 1017, 1046, 1072, 1109, 1121, 1169, 1185, 1222, 1271, 1302, 1328, 1339, 1359, 1379, 1459, 1469, 1486, 1523, 1624, 1635, 1652, 1681, 1727, 1769, 3091, 3149, 3158, 3168, 3176, 3197, 3198, 3213, 3244, 3586, 3724
Zero-point energy: 124.6 kcal/mol
Entropy at 298.15 K (vibrations below 60 cm^-1 counted as 60): 478.4 J/(mol K)
Rotational constants (GHz): 0.961, 0.536, 0.365

### NCOc1cccc(CN)c1, C8H12N2O

23
C8H12N2O
H 0.01 -1.74 -2.88
H -0.99 1.13 3.65
H 0.38 3.27 0.08
H 0.74 -0.81 2.32
O -0.38 1.62 1.82
C -0.34 -1.69 -1.84
H 1.20 0.26 3.47
H -1.41 -1.91 -1.86
C -0.13 -0.29 -1.32
H -1.51 -0.02 2.40
N 0.42 -0.27 3.11
C -0.36 -0.03 0.03
C -0.67 0.58 2.77
C 0.29 0.72 -2.17
N 0.28 -2.68 -0.96
H 0.80 2.81 -2.32
C -0.18 1.26 0.53
H 0.48 0.51 -3.21
H 0.06 -3.61 -1.27
C 0.24 2.28 -0.33
C 0.47 2.01 -1.66
H -0.68 -0.85 0.66
H 1.29 -2.58 -0.99

Vibrational wavenumbers, cm⁻¹: 45, 63, 91, 167, 196, 240, 274, 291, 366, 399, 422, 461, 515, 540, 591, 629, 708, 728, 797, 823, 856, 889, 901, 916, 956, 987, 1002, 1017, 1030, 1065, 1107, 1147, 1174, 1177, 1193, 1273, 1286, 1298, 1340, 1355, 1396, 1417, 1431, 1482, 1515, 1523, 1528, 1645, 1648, 1658, 1680, 3002, 3059, 3075, 3146, 3178, 3193, 3208, 3209, 3499, 3531, 3588, 3620
Zero-point energy: 123.7 kcal/mol
Entropy at 298.15 K (vibrations below 60 cm^-1 counted as 60): 425.7 J/(mol K)
Rotational constants (GHz): 1.437, 0.874, 0.577

### COCC/N=C(/COC)OC, C7H15NO3

26
C7H15NO3
H -0.31 -0.12 -3.33
H 2.65 -0.82 -0.89
O 2.09 1.16 -1.15
O -0.58 -0.12 -1.26
H -1.54 0.97 -2.66
H -2.94 0.48 2.15
H -2.37 0.40 0.46
C 1.88 -0.22 -1.36
H -1.56 -1.68 0.14
H -0.67 -2.92 1.04
C 2.23 1.48 0.22
C -2.14 0.77 1.46
N 0.56 -1.51 0.16
H 0.18 1.38 -2.49
C 0.56 -0.68 -0.79
H 1.92 -0.37 -2.44
C -0.70 -1.86 0.78
H -1.75 -1.43 2.62
O -0.89 0.31 1.92
H 2.43 2.54 0.28
C -0.54 0.57 -2.51
H -2.08 1.86 1.42
H 3.06 0.92 0.66
C -0.85 -1.09 2.09
H 1.32 1.24 0.78
H 0.02 -1.29 2.72

Vibrational wavenumbers, cm⁻¹: 45, 59, 79, 100, 115, 137, 166, 187, 198, 209, 255, 278, 339, 371, 430, 449, 453, 541, 611, 738, 807, 861, 904, 939, 1014, 1022, 1089, 1109, 1123, 1135, 1179, 1183, 1186, 1192, 1206, 1228, 1233, 1272, 1296, 1321, 1328, 1377, 1395, 1409, 1476, 1479, 1485, 1493, 1496, 1497, 1506, 1510, 1511, 1521, 1523, 1527, 1736, 2996, 3002, 3011, 3042, 3044, 3052, 3074, 3082, 3087, 3108, 3111, 3130, 3135, 3146, 3162
Zero-point energy: 142.3 kcal/mol
Entropy at 298.15 K (vibrations below 60 cm^-1 counted as 60): 475.7 J/(mol K)
Rotational constants (GHz): 1.428, 0.759, 0.720

### COCC/N=C(\COC)OC, C7H15NO3

26
C7H15NO3
H -2.49 0.53 0.00
H 1.14 0.53 -1.24
H 1.05 -3.20 2.21
H 0.65 3.20 2.19
C 0.74 3.37 1.11
C 0.40 -2.40 1.88
C -1.05 1.95 0.64
H 0.89 -2.75 -2.61
C 0.96 -0.54 -1.25
H -0.64 -2.62 -1.72
H 0.38 -1.59 2.61
O 0.95 -1.95 0.64
N -0.77 -0.46 0.57
C -1.41 0.67 -0.08
O 0.31 2.24 0.39
H -1.22 1.84 1.71
C -0.06 -2.20 -2.55
H 1.78 3.53 0.86
H 1.91 -1.07 -1.31
H -0.62 -2.33 -3.47
H -1.68 2.77 0.27
H 0.16 4.25 0.85
H -0.62 -2.76 1.74
O 0.16 -0.82 -2.38
H -1.17 0.76 -1.14
C 0.28 -0.94 0.05

Vibrational wavenumbers, cm⁻¹: 46, 52, 62, 90, 103, 143, 170, 201, 212, 228, 249, 273, 289, 371, 385, 426, 465, 560, 595, 712, 841, 877, 949, 953, 996, 1056, 1086, 1119, 1132, 1160, 1174, 1185, 1187, 1190, 1219, 1226, 1232, 1266, 1286, 1304, 1341, 1381, 1412, 1422, 1477, 1480, 1480, 1489, 1500, 1501, 1502, 1508, 1508, 1514, 1523, 1523, 1736, 2984, 2996, 3002, 3026, 3036, 3050, 3052, 3054, 3062, 3095, 3131, 3137, 3138, 3144, 3167
Zero-point energy: 142.2 kcal/mol
Entropy at 298.15 K (vibrations below 60 cm^-1 counted as 60): 480.6 J/(mol K)
Rotational constants (GHz): 1.374, 0.694, 0.565